## Calculated bond strengths (isolated molecules, 298.15 K, machine-learned potential, ±1.8 kJ/mol)

### CC(=O)C=NO

bond	radicals formed	bond dissociation enthalpy (kJ/mol)
C-H	CC(=O)[C]=NO + hydrogen atom ([H])	445
C-H	[CH2]C(=O)C=NO + hydrogen atom ([H])	402
C-C	acetyl radical (C[C]=O) + [CH]=NO	377
C-C	methyl radical ([CH3]) + O=[C]C=NO	367
O-H	CC(=O)C=N[O] + hydrogen atom ([H])	348
N-O	CC(=O)C=[N] + hydroxyl radical ([OH])	262

### CC(=O)CC=NO

bond	radicals formed	bond dissociation enthalpy (kJ/mol)
C-H	CC(=O)C[C]=NO + hydrogen atom ([H])	441
C-H	[CH2]C(=O)CC=NO + hydrogen atom ([H])	403
C-C	[CH2]C(C)=O + [CH]=NO	382
C-C	methyl radical ([CH3]) + O=[C]CC=NO	358
O-H	CC(=O)CC=N[O] + hydrogen atom ([H])	354
C-H	CC(=O)[CH]C=NO + hydrogen atom ([H])	349
C-C	acetyl radical (C[C]=O) + [CH2]C=NO	289
N-O	CC(=O)CC=[N] + hydroxyl radical ([OH])	262